# Computed geometry (gas phase, Å, at the energy minimum)

44
C17H21ClN2O2S
C -4.271 -0.185 -3.811
H -1.105 -0.125 -5.278
C 3.679 -1.082 3.396
H -3.058 1.316 -4.720
Cl 4.674 -2.153 4.430
O 0.659 1.925 0.971
C -1.238 -0.165 -3.156
H -0.634 1.838 -3.647
H -1.707 -2.093 -2.345
C -0.775 -0.841 -0.875
H -0.404 1.938 2.965
C 0.340 0.774 0.737
C -1.278 -1.120 -2.142
C -0.176 1.369 -1.612
N 5.223 0.159 1.681
N -0.521 1.042 3.419
C 4.574 -0.415 2.448
H -0.261 -1.015 1.741
S 2.567 -2.216 2.497
H 1.782 1.686 4.263
H -4.258 -1.273 -3.676
C -0.220 0.407 -0.597
H 3.764 0.528 4.770
C 0.584 -0.326 1.761
H 2.457 -0.618 5.062
O -4.220 0.477 -2.559
H -5.238 0.078 -4.233
H -1.936 -1.529 -4.632
H 2.626 -0.375 0.988
H -0.641 1.215 4.408
H -3.478 -0.015 -5.789
C 2.004 0.876 3.567
C 1.844 -1.072 1.297
H 2.473 1.348 2.702
H 1.620 -1.687 0.426
C -1.816 -0.450 -4.515
C 2.979 -0.056 4.286
H -0.832 -1.604 -0.111
H 0.256 2.333 -1.389
C -3.165 0.231 -4.772
C -0.676 1.085 -2.871
H -3.402 0.235 -2.118
H 0.545 -0.658 3.841
C 0.661 0.214 3.194
SMILES: N#C[C@@]1(Cl)CC[C@@H](N)[C@@H](C(=O)c2ccc(CCCO)cc2)CS1

44
C17H21ClN2O2S
O -1.742 -2.174 1.321
H -0.268 -1.532 3.888
H 1.871 -0.639 5.313
H -2.825 -1.153 -3.254
C 0.248 -0.986 1.854
C -1.070 2.741 -4.025
O 0.269 2.876 -4.489
C -0.852 -0.965 -0.499
N -1.581 -0.014 3.137
S 2.433 -2.365 3.145
H -1.877 0.348 4.035
C 2.960 -0.664 3.516
N 3.296 0.662 1.283
C 1.994 0.040 4.469
H 0.089 0.878 4.733
C 3.186 0.085 2.280
C -1.971 -0.901 -2.638
C -0.963 0.271 -4.628
H 0.733 -3.089 1.789
C -0.875 -1.419 0.917
C -1.944 -1.292 -1.310
H -2.740 1.489 -4.431
H 0.762 1.241 3.166
H -1.754 1.861 -5.842
H 1.826 -2.072 0.848
C -1.712 1.600 -4.784
Cl 4.537 -0.831 4.354
H 1.021 0.662 -2.817
C -0.906 -0.191 -3.200
C 0.638 0.439 3.896
H 0.048 0.391 -5.017
H 1.083 0.004 -0.463
H -1.633 3.661 -4.202
C 1.266 -2.136 1.781
C 0.188 0.117 -2.393
H 0.704 -0.085 1.451
H -2.259 -0.710 2.856
H -2.760 -1.852 -0.877
C -0.259 -0.631 3.264
H 0.681 3.602 -4.020
H -1.463 -0.485 -5.235
H 2.488 0.941 4.836
H -1.083 2.534 -2.951
C 0.216 -0.257 -1.054
SMILES: N#C[C@@]1(Cl)CC[C@@H](N)[C@H](C(=O)c2ccc(CCCO)cc2)CS1